Calculated tautomers (isolated molecules, 298.15 K, ±0.014 to 0.03 eV)

| tautomer A | tautomer B | ΔH (A to B) (eV) | ΔG (A to B) (eV) |
| --- | --- | --- | --- |
| CSC1C=C(N)C(O)O1 | CSC1CC(N)C(=O)O1 | -0.749 | -0.746 |
| CSC1CC(=N)C(O)O1 | CSC1CC(N)C(=O)O1 | -0.837 | -0.854 |
| CSC1CC(N)=C(O)O1 | CSC1CC(N)C(=O)O1 | -1.104 | -1.053 |
| C=CCC=C(O)O | C=CCCC(=O)O | -1.124 | -1.097 |
| COc1cccc(C(O)=NCBr)c1 | COc1cccc(C(=O)NCBr)c1 | -0.516 | -0.524 |
| [O-][N+](O)=C=NCOC(F)(F)F | O=[N+]([O-])C=NCOC(F)(F)F | -1.607 | -1.574 |
| CC(CN(C)C)C(=N)O | CC(CN(C)C)C(N)=O | -0.467 | -0.489 |
| CC(CN(C)C)=C(N)O | CC(CN(C)C)C(N)=O | -0.840 | -0.830 |
| C=C(O)C1=C(F)N=C(P(C)C)NC1=CCO | CC(=O)c1c(F)nc(P(C)C)nc1CCO | -1.246 | -1.242 |
| CC(=O)C1=C(F)N=C(P(C)C)NC1=CCO | CC(=O)c1c(F)nc(P(C)C)nc1CCO | -0.685 | -0.689 |
| C=C(O)C1C(=CCO)N=C(P(C)C)N=C1F | CC(=O)c1c(F)nc(P(C)C)nc1CCO | -1.566 | -1.562 |
| CC(=O)C1C(=CCO)N=C(P(C)C)N=C1F | CC(=O)c1c(F)nc(P(C)C)nc1CCO | -1.060 | -1.026 |